## Electron affinities of radicals, calculated (gas phase, 298.15 K, from a machine-learned potential, ±0.019 eV)

radical	anion	electron affinity (eV)
CC(=O)C=C([O])CN	CC(=O)C=C([O-])CN	2.942
CC(=O)C=C([O])F	CC(=O)C=C([O-])F	3.249
CC(=O)C=C([O])O	CC(=O)C=C([O-])O	3.227
CC(=O)C=C([O])P(C)C	CC(=O)C=C([O-])P(C)C	3.043
CC(=O)C=C([O])S	CC(=O)C=C([O-])S	3.250
CC(=O)C=C(O)[S]	CC(=O)C=C(O)[S-]	3.184